# Conformers of C[Si](C)(C)CC(=O)/C=C/c1ccc([N+](=O)[O-])cc1 (calculated, isolated molecules, atoms numbered as in the SMILES, hydrogens last, from a machine-learned potential, ±0.4 kJ/mol)

{"conformer": "1", "shape": "C1-Si2-C5-C6 -60°; Si2-C5-C6-O7 90°; C5-C6-C8-C9 179°; C8-C9-C10-C11 -175°; C12-C13-N14-O15 -180°", "delta_e_kj_per_mol": 0.0}
{"conformer": "2", "shape": "C1-Si2-C5-C6 -65°; Si2-C5-C6-O7 88°; C5-C6-C8-C9 179°; C8-C9-C10-C11 6°; C12-C13-N14-O15 179°", "delta_e_kj_per_mol": 0.1}
{"conformer": "3", "shape": "C1-Si2-C5-C6 176°; Si2-C5-C6-O7 87°; C5-C6-C8-C9 177°; C8-C9-C10-C11 -3°; C12-C13-N14-O15 -1°", "delta_e_kj_per_mol": 0.1}
{"conformer": "4", "shape": "C1-Si2-C5-C6 176°; Si2-C5-C6-O7 -84°; C5-C6-C8-C9 1°; C8-C9-C10-C11 -172°; C12-C13-N14-O15 180°", "delta_e_kj_per_mol": 1.8}